Reaction enthalpies from bond strengths, computed (isolated molecules, 298.15 K, bond dissociation enthalpies in kcal/mol, machine-learned potential, ±0.6 kcal/mol)

N#Cc1cc(-c2ccc(N)cc2)on1 + ClCl → N#Cc1noc(-c2ccc(N)cc2)c1Cl + Cl
Broken: C-H in N#Cc1cc(-c2ccc(N)cc2)on1 122.4, Cl-Cl in ClCl 57.8
Formed: C-Cl in N#Cc1noc(-c2ccc(N)cc2)c1Cl 100.6, H-Cl in Cl 103.0
ΔH = 180.2 - 203.6 = -23.4 kcal/mol